Calculated isomers (isolated molecules, 298.15 K)

**C9H14OS (±0.2 kcal/mol)**

isomer,enthalpy above the lowest of these (kcal/mol)
C#C[C@H]1CS[C@@](CC)(CO)C1,0.0
C#C[C@H]1CS[C@](CC)(CO)C1,0.4

**C12H18O2 (±0.2 kcal/mol)**

isomer,enthalpy above the lowest of these (kcal/mol)
CC(C)(C)/C=C/C=C/C=C/CC(=O)O,0.0
CC(C)(C)/C=C/C=C/C=C\CC(=O)O,1.0
CC(C)(C)/C=C/C=C\C=C\CC(=O)O,1.4
CC(C)(C)/C=C/C=C\C=C/CC(=O)O,2.4

**C16H21NOS2 (±0.3 kcal/mol)**

isomer,enthalpy above the lowest of these (kcal/mol)
C(=C\C1CCOCC1)/CS[C@H]1SCCc2cnccc21,0.0
C(=C/C1CCOCC1)/CS[C@H]1SCCc2cnccc21,0.9

**C20H29N3S (±0.3 kcal/mol)**

isomer,enthalpy above the lowest of these (kcal/mol)
CS[C@]1(CNc2ccnc3cnccc23)CCC[C@]1(C)C(C)(C)C,0.0
CS[C@]1(CNc2ccnc3cnccc23)CCC[C@@]1(C)C(C)(C)C,0.1

**C9H12O3 (±0.2 kcal/mol)**

isomer,enthalpy above the lowest of these (kcal/mol)
C[C@H](O)[C@@H](O)Oc1ccccc1,0.0
C[C@H](O)[C@H](O)Oc1ccccc1,0.3

**C8H9F5 (±0.2 kcal/mol)**

isomer,enthalpy above the lowest of these (kcal/mol)
FC(F)[C@H]1C=CCC[C@@H]1C(F)(F)F,0.0
FC(F)[C@H]1C=CCC[C@H]1C(F)(F)F,1.0

**C10H10N4O3S (±0.8 kcal/mol)**

isomer,enthalpy above the lowest of these (kcal/mol)
CSc1ncc(C(=O)O)c2ncnc([C@H](N)O)c12,0.0
NS(=O)(=O)c1cccc(C(=O)Nc2cn[nH]c2)c1,18.8
O=S(=O)(c1ccccc1)N(CO)c1ncncn1,22.6
CC(=O)NCS(=O)(=O)c1cccc2ncnnc12,37.5
CC(=O)[C@](O)(c1csc(/C=N\O)c1)c1nnc[nH]1,58.2
O/N=C/[C@H](Sc1nnco1)[C@@H](O)c1ccncc1,79.6
NS(=O)(=O)C#CC(=O)[C@H]1CCc2ncnnc2C1,86.7
C=Cc1nonc1S(=O)(=O)c1ncccc1NC,101.9

**C11H9F3 (±0.2 kcal/mol)**

isomer,enthalpy above the lowest of these (kcal/mol)
FC(F)(F)/C=C/C=C/c1ccccc1,0.0
FC(F)(F)/C=C/C=C\c1ccccc1,2.5
FC(F)(F)/C=C\C=C\c1ccccc1,2.6
FC(F)(F)/C=C\C=C/c1ccccc1,4.7